## Geometry and vibrations (computed, gas phase, Å, at the energy minimum)

### CC(=O)NCOC(=O)[C@@H](N)C(F)(F)F, C6H9F3N2O3

Harmonic vibrations (cm^-1): 24, 33, 40, 54, 62, 85, 128, 171, 194, 239, 260, 296, 329, 332, 369, 418, 468, 518, 532, 546, 581, 611, 657, 683, 731, 801, 836, 867, 909, 926, 972, 999, 1062, 1122, 1144, 1164, 1184, 1213, 1221, 1260, 1285, 1321, 1340, 1379, 1404, 1423, 1454, 1477, 1487, 1496, 1545, 1649, 1776, 1794, 3055, 3105, 3118, 3130, 3173, 3202, 3518, 3612, 3646
Zero-point energy: 4.614 eV
Entropy at 298.15 K (vibrations below 60 cm^-1 counted as 60): 514.8 J/(mol K)
Rotational constants (GHz): 1.599, 0.305, 0.291

23
CC(=O)NCOC(=O)[C@@H](N)C(F)(F)F
C 1.934 -3.344 0.590
C 2.213 -1.977 0.023
O 2.843 -1.796 -0.997
N 1.691 -0.936 0.755
C 1.726 0.391 0.265
O 0.569 0.718 -0.550
C -0.572 0.778 0.129
O -0.688 0.550 1.307
C -1.742 1.175 -0.756
N -2.917 0.475 -0.300
C -1.893 2.696 -0.739
F -0.798 3.309 -1.188
F -2.914 3.061 -1.524
F -2.147 3.158 0.486
H 0.954 -3.674 0.244
H 1.929 -3.340 1.678
H 2.683 -4.037 0.223
H 1.076 -1.131 1.525
H 2.567 0.500 -0.408
H 1.761 1.098 1.088
H -1.509 0.907 -1.786
H -3.023 0.601 0.698
H -3.746 0.817 -0.765

### CC(=O)NCOC(=O)[C@@H](N)C(N)=O, C6H11N3O4

Harmonic vibrations (cm^-1): 40, 42, 66, 80, 95, 118, 131, 191, 203, 242, 274, 328, 347, 379, 415, 420, 500, 511, 539, 600, 604, 625, 670, 703, 757, 783, 836, 881, 887, 939, 998, 1001, 1066, 1107, 1123, 1126, 1182, 1215, 1261, 1272, 1305, 1330, 1373, 1402, 1418, 1433, 1482, 1486, 1494, 1539, 1599, 1668, 1761, 1778, 1804, 3051, 3101, 3126, 3128, 3172, 3204, 3508, 3588, 3597, 3622, 3734
Zero-point energy: 5.224 eV
Entropy at 298.15 K (vibrations below 60 cm^-1 counted as 60): 494.4 J/(mol K)
Rotational constants (GHz): 1.143, 0.604, 0.501

24
CC(=O)NCOC(=O)[C@@H](N)C(N)=O
C -2.498 1.230 1.662
C -1.205 0.579 2.068
O -1.137 -0.500 2.618
N -0.073 1.309 1.758
C 1.184 0.655 1.737
O 1.318 -0.183 0.560
C 1.342 0.500 -0.595
O 1.492 1.691 -0.681
C 1.096 -0.436 -1.763
N 1.883 -1.659 -1.771
C -0.411 -0.733 -1.748
N -0.742 -1.928 -2.268
O -1.206 0.085 -1.321
H -2.473 2.306 1.826
H -3.312 0.785 2.223
H -2.644 1.044 0.598
H -0.184 2.074 1.113
H 1.987 1.383 1.739
H 1.250 -0.036 2.567
H 1.297 0.128 -2.674
H 1.917 -2.047 -0.837
H 2.834 -1.465 -2.052
H -0.008 -2.572 -2.504
H -1.704 -2.210 -2.255